# Calculated conformers of O=C(OCC1CC1)OC[C@H]1CO1 (isolated molecules, atoms numbered as in the SMILES, hydrogens last, machine-learned potential, ±0.004 eV)

| conformer | shape | relative energy (eV) |
| --- | --- | --- |
| 1 | O1-C2-O3-C4 -4°; C2-O3-C4-C5 -93°; O3-C4-C5-C6 154°; O1-C2-O8-C9 -2°; C2-O8-C9-C10 -86° | 0.000 |
| 2 | O1-C2-O3-C4 0°; C2-O3-C4-C5 180°; O3-C4-C5-C6 151°; O1-C2-O8-C9 -2°; C2-O8-C9-C10 -86° | 0.014 |
| 3 | O1-C2-O3-C4 2°; C2-O3-C4-C5 179°; O3-C4-C5-C6 153°; O1-C2-O8-C9 0°; C2-O8-C9-C10 -77° | 0.020 |
| 4 | O1-C2-O3-C4 -2°; C2-O3-C4-C5 178°; O3-C4-C5-C6 -153°; O1-C2-O8-C9 1°; C2-O8-C9-C10 -80° | 0.020 |
| 5 | O1-C2-O3-C4 -4°; C2-O3-C4-C5 -93°; O3-C4-C5-C6 85°; O1-C2-O8-C9 0°; C2-O8-C9-C10 176° | 0.026 |